# Computed tautomers (isolated molecules, 298.15 K, ±0.02 eV)

tautomer A,tautomer B,ΔH (A to B) (eV),ΔG (A to B) (eV)
CS(=O)C1=C(O)N=C(O)C1C(F)F,CS(=O)C1C(=O)NC(=O)C1C(F)F,-1.190,-1.210
CS(=O)C1C(=O)N=C(O)C1C(F)F,CS(=O)C1C(=O)NC(=O)C1C(F)F,-0.735,-0.737
CS(=O)c1c(O)[nH]c(O)c1C(F)F,CS(=O)C1C(=O)NC(=O)C1C(F)F,-1.121,-1.120
CS(=O)C1C(O)=NC(O)=C1C(F)F,CS(=O)C1C(=O)NC(=O)C1C(F)F,-1.099,-1.106
CSC1=C(O)NC(=O)C1C(=O)O,CSC1C(=O)NC(=O)C1C(=O)O,-0.720,-0.722
CSC1C(=O)NC(=O)C1=C(O)O,CSC1C(=O)NC(=O)C1C(=O)O,-0.249,-0.271
CSC1C(=O)N=C(O)C1C(=O)O,CSC1C(=O)NC(=O)C1C(=O)O,-0.761,-0.737
CSC1C(=O)NC(O)=C1C(=O)O,CSC1C(=O)NC(=O)C1C(=O)O,-0.305,-0.305
CSC1C(=O)NC(O)=C1Cl,CSC1C(=O)NC(=O)C1Cl,-0.883,-0.854
CSc1c(O)[nH]c(O)c1Cl,CSC1C(=O)NC(=O)C1Cl,-1.224,-1.184
CSC1C(=O)N=C(O)C1Cl,CSC1C(=O)NC(=O)C1Cl,-0.684,-0.684
CSC1C(O)=NC(O)=C1Cl,CSC1C(=O)NC(=O)C1Cl,-1.309,-1.299